**Deprotonation enthalpies of C=C(C=Cc1ccc(Cl)cc1)CO (calculated, isolated molecules, 298.15 K, machine-learned potential, ±0.02 eV)**

ion formed	atom	deprotonation enthalpy (eV)
C=C(C=Cc1ccc(Cl)cc1)C[O-]	O	15.904